# Conformers of C[C@H]1[C@H](P(C)C)[C@@H](S(C)(=O)=O)[C@H]1S(=O)(=O)Nc1cc[nH]n1 (calculated, isolated molecules, atoms numbered as in the SMILES, hydrogens last, machine-learned potential, ±0.1 kcal/mol)

{"conformer": "1", "shape": "C2-C3-P4-C5 -82°; C3-C7-S8-C9 28°; C7-C12-S13-O14 33°; C12-S13-N16-C17 -69°; S13-N16-C17-C18 -62°; hydrogen bond N16-H···O10 1.94 Å", "relative_energy_kcal_per_mol": 0.00}
{"conformer": "2", "shape": "C2-C3-P4-C5 -63°; C3-C7-S8-C9 47°; C7-C12-S13-O14 51°; C12-S13-N16-C17 -60°; S13-N16-C17-C18 -69°; hydrogen bond N16-H···O10 2.00 Å", "relative_energy_kcal_per_mol": 0.43}
{"conformer": "3", "shape": "C2-C3-P4-C5 45°; C3-C7-S8-C9 22°; C7-C12-S13-O14 33°; C12-S13-N16-C17 -68°; S13-N16-C17-C18 -55°; hydrogen bond N16-H···O10 1.91 Å", "relative_energy_kcal_per_mol": 1.22}
{"conformer": "4", "shape": "C2-C3-P4-C5 -91°; C3-C7-S8-C9 -168°; C7-C12-S13-O14 44°; C12-S13-N16-C17 -69°; S13-N16-C17-C18 -52°; hydrogen bond N16-H···O10 2.00 Å", "relative_energy_kcal_per_mol": 1.94}
{"conformer": "5", "shape": "C2-C3-P4-C5 178°; C3-C7-S8-C9 -79°; C7-C12-S13-O14 54°; C12-S13-N16-C17 -58°; S13-N16-C17-C18 -66°; hydrogen bond N16-H···O11 2.03 Å", "relative_energy_kcal_per_mol": 2.67}